## Computed reaction enthalpies from bond strengths (isolated molecules, 298.15 K, bond dissociation enthalpies in kJ/mol, ±2 kJ/mol)

CS(=O)(=O)CC=CCP(=O)(O)O + hydrogen chloride (Cl) -> CS(=O)(=O)C(Cl)C=CCP(=O)(O)O + hydrogen ([H][H]); broken C-H in CS(=O)(=O)CC=CCP(=O)(O)O 389.3, Cl-H in hydrogen chloride (Cl) 431.1; formed C-Cl in CS(=O)(=O)C(Cl)C=CCP(=O)(O)O 280.3, H-H in hydrogen ([H][H]) 435.4; ΔH 820.4 - 715.7 = 104.7 kJ/mol

CS(=O)(=O)CC=CC[N+](=O)[O-] + hydrogen fluoride (F) -> CS(=O)(=O)CC=CF + nitromethane (C[N+](=O)[O-]); broken C-C in CS(=O)(=O)CC=CC[N+](=O)[O-] 421.2, F-H in hydrogen fluoride (F) 570.3; formed C-F in CS(=O)(=O)CC=CF 520.5, C-H in nitromethane (C[N+](=O)[O-]) 422.7; ΔH 991.5 - 943.2 = 48.3 kJ/mol

CSCC=CCC(=O)O + water (O) -> CSC(O)C=CCC(=O)O + hydrogen ([H][H]); broken C-H in CSCC=CCC(=O)O 348.0, O-H in water (O) 496.4; formed C-O in CSC(O)C=CCC(=O)O 328.9, H-H in hydrogen ([H][H]) 435.4; ΔH 844.4 - 764.3 = 80.1 kJ/mol

CSCC=CCC(C)(C)C + ammonia (N) -> CC(C)(C)CC=CN + dimethyl sulfide (CSC); broken C-C in CSCC=CCC(C)(C)C 396.3, N-H in ammonia (N) 448.6; formed C-N in CC(C)(C)CC=CN 427.2, C-H in dimethyl sulfide (CSC) 391.1; ΔH 844.9 - 818.3 = 26.6 kJ/mol

CSCC=CCC(C)=O + ammonia (N) -> CSN + CC=CCC(C)=O; broken S-C in CSCC=CCC(C)=O 251.9, N-H in ammonia (N) 448.6; formed S-N in CSN 280.9, C-H in CC=CCC(C)=O 365.4; ΔH 700.5 - 646.3 = 54.2 kJ/mol